Geometry of N#CC/C(Cc1ccc([N+](=O)[O-])cc1)=N/O, C10H9N3O3 (calculated, isolated molecules, Å, at the energy minimum):

Rotational constants (GHz): 0.958, 0.279, 0.232

25
C10H9N3O3
N 3.47 1.64 -1.38
C 2.54 1.09 -1.79
C 1.33 0.41 -2.26
C 0.09 1.19 -1.92
C -0.11 1.67 -0.51
C -0.21 0.50 0.43
C -1.37 -0.28 0.44
C -1.48 -1.38 1.28
C -0.41 -1.69 2.10
N -0.51 -2.86 2.99
O 0.44 -3.12 3.70
O -1.55 -3.51 2.95
C 0.76 -0.95 2.12
C 0.85 0.15 1.27
N -0.73 1.33 -2.89
O -1.90 2.00 -2.51
H 1.38 0.26 -3.34
H 1.29 -0.57 -1.78
H -1.00 2.28 -0.46
H 0.75 2.29 -0.24
H -2.19 -0.02 -0.21
H -2.37 -1.99 1.30
H 1.56 -1.23 2.77
H 1.75 0.75 1.27
H -2.38 2.05 -3.33